Enthalpies of homolysis, calculated (isolated molecules, 298.15 K, some bonds left out, from a machine-learned potential, ±0.5 kcal/mol)

CC(=O)NC(=O)O

bond: radicals formed | enthalpy of homolysis (kcal/mol)
C-C: [CH3] + O=[C]NC(=O)O | 93.1
C-H: [CH2]C(=O)NC(=O)O + [H] | 98.4
C-N: C[C]=O + [NH]C(=O)O | 103.4
C-N: CC([NH])=O + O=[C]O | 107.2
C-O: CC(=O)N[C]=O + [OH] | 111.0
O-H: CC(=O)NC([O])=O + [H] | 113.0
N-H: CC(=O)[N]C(=O)O + [H] | 118.5

CC(C)(C)N(S)C(=O)O

N-S: CC(C)(C)[N]C(=O)O + [SH] | 62.6
C-N: C[C](C)C + O=C(O)[N]S | 65.8
S-H: CC(C)(C)N([S])C(=O)O + [H] | 70.2
C-N: CC(C)(C)[N]S + O=[C]O | 76.3
C-C: [CH3] + C[C](C)N(S)C(=O)O | 82.6
C-H: [CH2]C(C)(C)N(S)C(=O)O + [H] | 101.7
C-O: CC(C)(C)N(S)[C]=O + [OH] | 101.7

CC(C)N(N)C(=O)O

C-N: C[CH]C + N[N]C(=O)O | 67.6
N-N: CC(C)[N]C(=O)O + [NH2] | 72.5
C-N: CC(C)[N]N + O=[C]O | 81.0
N-H: CC(C)N([NH])C(=O)O + [H] | 82.6
C-C: [CH3] + C[CH]N(N)C(=O)O | 84.9
C-H: C[C](C)N(N)C(=O)O + [H] | 96.7
C-H: [CH2]C(C)N(N)C(=O)O + [H] | 103.0
C-O: CC(C)N(N)[C]=O + [OH] | 107.2
O-H: CC(C)N(N)C([O])=O + [H] | 108.0

CCN(C(=O)O)C(=O)O

C-C: [CH3] + [CH2]N(C(=O)O)C(=O)O | 88.0
C-H: C[CH]N(C(=O)O)C(=O)O + [H] | 100.5
C-N: CC[N]C(=O)O + O=[C]O | 102.5
C-H: [CH2]CN(C(=O)O)C(=O)O + [H] | 103.1
C-N: [CH2]C + O=C(O)[N]C(=O)O | 104.4
C-O: CCN([C]=O)C(=O)O + [OH] | 110.1
O-H: CCN(C([O])=O)C(=O)O + [H] | 112.8

CCN(CCO)C(=O)O

C-C: [CH2]N(CC)C(=O)O + [CH2]O | 81.9
C-C: [CH3] + [CH2]N(CCO)C(=O)O | 83.7
C-N: [CH2]C + O=C(O)[N]CCO | 91.5
C-H: CCN(C[CH]O)C(=O)O + [H] | 92.6
C-N: CC[N]C(=O)O + [CH2]CO | 93.2
C-H: CCN([CH]CO)C(=O)O + [H] | 94.3
C-H: C[CH]N(CCO)C(=O)O + [H] | 94.3
C-N: CC[N]CCO + O=[C]O | 95.9
C-O: [CH2]CN(CC)C(=O)O + [OH] | 96.3
C-H: [CH2]CN(CCO)C(=O)O + [H] | 102.4
O-H: CCN(CC[O])C(=O)O + [H] | 105.9
O-H: CCN(CCO)C([O])=O + [H] | 109.1
C-O: CCN([C]=O)CCO + [OH] | 109.1

CCN(CN)C(=O)O

C-N: [CH2]N(CC)C(=O)O + [NH2] | 82.9
C-C: [CH3] + [CH2]N(CN)C(=O)O | 83.0
C-N: CC[N]C(=O)O + [CH2]N | 87.7
C-N: [CH2]C + NC[N]C(=O)O | 92.1
C-H: CCN([CH]N)C(=O)O + [H] | 93.2
C-H: C[CH]N(CN)C(=O)O + [H] | 94.0
C-N: CC[N]CN + O=[C]O | 96.8
N-H: CCN(C[NH])C(=O)O + [H] | 101.9
C-H: [CH2]CN(CN)C(=O)O + [H] | 102.0
C-O: CCN([C]=O)CN + [OH] | 108.2
O-H: CCN(CN)C([O])=O + [H] | 108.6